# Enthalpies of isomers, computed (isolated molecules, 298.15 K, ±0.2 kcal/mol)

## C10H7FN2

isomer: ΔH relative to the lowest isomer listed (kcal/mol)
- N#C/N=C/C=C/c1ccc(F)cc1: 0.0
- N#C/N=C\C=C\c1ccc(F)cc1: 0.1
- N#C/N=C\C=C/c1ccc(F)cc1: 3.8
- N#C/N=C/C=C\c1ccc(F)cc1: 5.2

## C11H19F3Si

- C=C[C@H](C[C@@H](C=C)[Si](C)(C)C)C(F)(F)F: 0.0
- C=C[C@@H](C[C@@H](C=C)C(F)(F)F)[Si](C)(C)C: 1.9

## C6H9NO2

- O=C(CC1CC1)/N=C\O: 0.0
- O=C(CC1CC1)/N=C/O: 3.5